# Conformers of Cc1ccc(/C=C/C=C/CO)cc1 (computed, gas phase, atoms numbered as in the SMILES, hydrogens last, from a machine-learned potential, ±0.1 kcal/mol)

conformer	shape	relative energy (kcal/mol)
1	C4-C5-C6-C7 -4°; C6-C7-C8-C9 179°; C8-C9-C10-O11 -120°; C9-C10-O11-H25 53°	0.00
2	C4-C5-C6-C7 -4°; C6-C7-C8-C9 180°; C8-C9-C10-O11 -124°; C9-C10-O11-H25 -169°	1.25
3	C4-C5-C6-C7 -178°; C6-C7-C8-C9 -180°; C8-C9-C10-O11 114°; C9-C10-O11-H25 62°	1.45
4	C4-C5-C6-C7 167°; C6-C7-C8-C9 -30°; C8-C9-C10-O11 122°; C9-C10-O11-H25 -54°	3.10
5	C4-C5-C6-C7 167°; C6-C7-C8-C9 -30°; C8-C9-C10-O11 -118°; C9-C10-O11-H25 56°	3.26